**(BP)4 clusters (from a machine-learned potential, ±0.5 kcal/mol), calculated**

isomer	shape	neighbours per atom	relative energy (kcal/mol)
A	long	3.5	0
B	long	3.2	1
C	compact	3.8	5
D	long	3.0	7
E	flattened	2.0	8
F	flattened	3.0	9

Isomer A (Å):
atom,x,y,z
B,-1.813,-0.682,1.672
B,-0.108,-0.519,1.581
P,-0.969,-1.659,-1.507
P,-0.439,0.491,-1.290
B,0.602,-0.558,0.173
P,-1.007,-0.267,3.180
P,1.167,-1.069,-1.516
B,-1.189,-0.909,0.218

Neighbours:
B: 1 with 2 B and 1 P, 1 with 3 B and 1 P, 1 with 2 B and 2 P, 1 with 3 B and 2 P
P: 2 with 1 B and 2 P, 1 with 2 B and 2 P, 1 with 2 B

Isomer B (Å):
8
B4P4
B       0.374     -0.470     -1.855
P       0.036      2.418     -0.316
B       0.747      0.995     -1.398
B       0.631     -0.450     -0.125
P       2.165      2.036     -0.641
P      -0.090     -2.143     -2.497
P       1.109      0.987      1.025
B       0.231     -1.815     -0.791

Neighbours:
B: 2 with 3 B and 1 P, 1 with 2 B and 2 P, 1 with 2 B and 1 P
P: 3 with 1 B and 2 P, 1 with 2 B

Isomer C (Å):
P 0.873 1.816 1.571
P 0.945 -0.436 1.617
B -0.553 0.237 -1.181
B 0.290 0.682 0.107
P -1.983 -0.750 -1.378
B -0.695 0.879 1.631
P -1.362 -0.734 2.177
B -1.270 -0.256 0.309

Neighbours:
B: 2 with 3 B and 2 P, 1 with 2 B and 1 P, 1 with 2 B and 3 P
P: 2 with 2 B and 1 P, 1 with 2 B and 2 P, 1 with 2 B

**(KCl)6 clusters (±0.05 eV)**

| isomer | shape | neighbours per atom | relative energy (eV) |
| --- | --- | --- | --- |
| A | compact | 3.3 | 0.0 |
| B | compact | 3.0 | 0.3 |
| C | compact | 3.5 | 0.7 |
| D | long | 3.0 | 0.8 |
| E | compact | 3.2 | 0.8 |
| F | compact | 3.3 | 0.9 |

Isomer A (Å):
12
K6Cl6
Cl      1.037      2.467      2.302
K       2.358     -1.712     -2.697
K      -0.419      0.953     -3.999
K      -1.219     -1.291     -0.550
Cl     -1.905     -0.606      2.291
K      -1.814      2.255      1.614
Cl     -0.491     -1.923     -3.392
Cl      1.782     -1.189      0.171
Cl     -1.250      1.715     -1.252
K       0.961     -0.408      2.918
Cl      2.449      1.150     -3.375
K       1.753      1.817     -0.535

Neighbours:
Cl: 4 with 3 K, 2 with 4 K
K: 4 with 3 Cl, 2 with 4 Cl

Isomer B (Å):
12
K6Cl6
K       0.866     -0.464      7.264
Cl     -0.282     -1.965      5.007
K       4.209      1.667      4.119
Cl      3.194      1.288      6.859
K       1.295      3.528      6.349
Cl     -1.033      1.798      6.862
Cl      2.398      3.990      3.661
K       1.215      2.495      1.417
Cl      3.130      0.240      1.781
K      -2.111      0.341      4.540
Cl     -1.097      0.712      1.803
K       0.824     -1.510      2.314

Neighbours:
Cl: 6 with 3 K
K: 6 with 3 Cl

Isomer C (Å):
Cl -0.787 0.557 -2.252
Cl 3.231 1.275 -1.765
K 1.449 1.893 -3.982
Cl 1.254 0.281 1.324
Cl 3.761 -2.803 -0.369
K 4.197 -0.190 0.707
Cl -1.962 3.176 0.551
K -2.264 3.265 -2.323
K -1.605 0.332 0.760
Cl 0.338 4.346 -2.971
K 1.528 -1.274 -1.335
K 0.999 2.891 -0.323

Neighbours:
Cl: 2 with 4 K, 2 with 3 K, 1 with 5 K, 1 with 2 K
K: 4 with 3 Cl, 1 with 4 Cl, 1 with 5 Cl

**(Li2O)5 clusters (from a machine-learned potential, ±0.5 kcal/mol)**

isomer,shape,neighbours per atom,relative energy (kcal/mol)
A,compact,3.1,0
B,round,3.3,1
C,compact,2.8,2
D,compact,3.2,4
E,compact,3.3,5
F,compact,3.1,9

Isomer A (Å):
Li (0.19, -0.58, -0.49); Li (2.74, -2.28, -1.90); O (1.21, -1.94, -1.05); Li (-0.75, 0.09, -2.93); O (0.43, 0.75, -1.72); Li (0.48, 0.41, -5.20); Li (1.85, -1.64, -4.36); Li (1.00, 2.12, -2.81); O (0.10, -1.08, -4.09); Li (3.21, 0.64, -4.04); O (1.64, 1.45, -4.35); O (2.95, -0.92, -3.11); Li (1.31, 0.04, -3.23); Li (0.25, -2.13, -2.55); Li (2.08, -0.31, -1.44)

Neighbours:
Li: 8 with 2 O, 1 with 4 O, 1 with 3 O
O: 3 with 5 Li, 2 with 4 Li

Isomer B (Å):
O -2.254 0.660 -0.234
Li 0.625 0.752 3.155
Li -0.620 -0.326 -0.785
Li -0.711 1.556 0.421
Li -2.760 -1.055 -0.446
O 0.233 1.416 -1.222
O 1.178 -1.168 -0.816
Li 0.379 -1.419 0.890
Li 1.232 0.158 -2.034
Li -0.004 -2.523 -0.912
Li -1.522 1.624 -1.567
Li 1.266 0.504 0.086
O -1.308 -1.922 0.175
Li -1.599 -0.366 1.226
O 0.142 0.336 1.635

Neighbours:
Li: 4 with 3 O, 4 with 2 O, 1 with 1 O, 1 with 4 O
O: 5 with 5 Li

Isomer C (Å):
15
Li10O5
O      -0.071     -1.292     -0.200
Li     -1.168     -0.607     -1.477
Li      1.024     -0.902      1.265
Li     -2.989      0.912     -3.501
O       1.103      0.797      1.669
Li     -0.068      0.729      0.168
Li     -0.529      1.275      2.201
O       1.103      1.219     -1.287
Li     -0.274      1.652     -2.226
Li     -1.462     -0.912      0.921
Li      1.250     -0.529     -1.205
Li      1.891      1.618      0.297
O      -1.962      0.885     -2.212
Li     -2.477      1.342     -0.491
O      -1.806      0.807      1.002

Neighbours:
Li: 8 with 2 O, 1 with 1 O, 1 with 4 O
O: 4 with 4 Li, 1 with 5 Li

**(LiNa)7 clusters (from a machine-learned potential, ±0.5 kcal/mol)**

isomer,shape,relative energy (kcal/mol)
A,compact,0
B,compact,2
C,flattened,3
D,compact,4
E,flattened,4

Isomer A (Å):
atom,x,y,z
Na,-1.333,-2.977,3.901
Li,-3.174,-7.798,2.033
Na,-3.446,-7.618,7.437
Li,-0.178,-8.118,3.096
Na,-5.332,-9.050,4.617
Li,-1.511,-5.705,2.801
Li,-3.789,-5.784,4.397
Li,1.127,-5.115,2.940
Na,-0.425,-6.186,0.107
Na,-3.441,-4.262,1.126
Li,-0.775,-6.122,5.440
Li,-2.482,-8.226,4.701
Na,-2.374,-10.960,3.557
Na,-0.484,-9.584,6.415

Isomer B (Å):
Na (-2.06, 3.08, -0.57); Li (-0.56, 0.56, -0.88); Li (-0.28, -2.18, -0.52); Na (-1.47, -0.02, 1.98); Li (1.20, 1.97, 0.75); Na (-3.26, -0.27, -1.71); Na (0.61, -3.08, 3.08); Na (4.22, 0.18, 1.45); Li (-0.38, -0.43, -3.40); Li (0.56, 2.38, -2.54); Li (2.07, -0.19, -1.38); Li (1.40, -0.81, 1.30); Na (1.74, 0.26, 4.08); Na (3.04, -3.15, 0.40)

Isomer C (Å):
atom,x,y,z
Li,0.547,-0.841,4.793
Na,2.530,-2.295,7.083
Li,1.383,-0.777,2.047
Na,-1.259,0.936,2.651
Na,-1.333,-2.602,2.694
Li,4.648,2.044,4.633
Li,3.457,-0.752,4.355
Li,1.784,1.711,3.592
Na,1.262,2.173,0.409
Na,5.621,-0.346,6.684
Li,2.508,0.878,6.348
Li,3.859,0.973,1.963
Na,3.404,4.259,2.540
Na,1.891,-3.575,3.791

**(SiGe)2 clusters (machine-learned potential, ±0.05 eV)**

| isomer | shape | neighbours per atom | relative energy (eV) |
| --- | --- | --- | --- |
| A | flat | 2.5 | 0.0 |
| B | flat | 2.5 | 0.1 |
| C | flat | 2.5 | 0.3 |
| D | flattened | 2.0 | 1.0 |
| E | flattened | 2.0 | 1.0 |

Isomer A (Å):
Ge 1.233 -2.773 -0.103
Si 2.259 -0.909 0.941
Ge 0.921 0.533 2.261
Si -0.106 -1.329 1.215

Neighbours:
Ge: 2 with 2 Si
Si: 2 with 2 Ge and 1 Si

Isomer B (Å):
Ge (2.30, 0.48, -1.39); Si (0.60, -0.84, -0.36); Ge (4.57, -0.18, -0.69); Si (2.75, -1.37, 0.22)

Neighbours:
Ge: 1 with 1 Ge and 2 Si, 1 with 1 Ge and 1 Si
Si: 1 with 1 Ge and 1 Si, 1 with 2 Ge and 1 Si

Isomer C (Å):
atom,x,y,z
Si,2.591,0.963,-2.885
Ge,0.702,-0.443,-3.158
Ge,0.718,1.526,-1.547
Si,-1.170,0.121,-1.819

Neighbours:
Ge: 2 with 1 Ge and 2 Si
Si: 2 with 2 Ge

**(SrO)2 clusters (±0.05 eV)**

| isomer | shape | neighbours per atom | relative energy (eV) |
| --- | --- | --- | --- |
| A | flat | 2.0 | 0.0 |
| B | flat | 1.5 | 2.6 |
| C | flat | 2.5 | 3.0 |

Isomer A (Å):
Sr (0.64, -0.70, 0.98); O (-1.40, -0.20, 0.47); O (1.05, 1.33, 0.38); Sr (-0.99, 1.83, -0.13)

Neighbours:
O: 2 with 2 Sr
Sr: 2 with 2 O

Isomer B (Å):
4
Sr2O2
O       1.564     -1.489      0.929
Sr      0.823     -2.909     -0.435
Sr      2.239     -0.154      2.495
O       2.372      0.242      4.607

Neighbours:
O: 1 with 2 Sr, 1 with 1 Sr
Sr: 1 with 1 O, 1 with 2 O

Isomer C (Å):
4
Sr2O2
O       0.276     -0.718      0.004
O      -0.221      0.745     -0.085
Sr     -0.286     -0.221     -2.152
Sr      0.351      0.252      2.069

Neighbours:
O: 2 with 1 O and 2 Sr
Sr: 2 with 2 O